Conformers, calculated (gas phase, atoms numbered as in the SMILES, hydrogens last, ±0.004 eV)

C[Si](C)(C)CC(=S)c1cccs1:

conformer,shape,energy above the lowest (eV)
1,C1-Si2-C5-C6 173°; Si2-C5-C6-S7 86°; C5-C6-C8-C9 -5°,0.000
2,C1-Si2-C5-C6 167°; Si2-C5-C6-S7 86°; C5-C6-C8-C9 -6°,0.000
3,C1-Si2-C5-C6 -56°; Si2-C5-C6-S7 89°; C5-C6-C8-C9 -6°,0.002
4,C1-Si2-C5-C6 -43°; Si2-C5-C6-S7 -85°; C5-C6-C8-C9 -168°,0.028
5,C1-Si2-C5-C6 72°; Si2-C5-C6-S7 -85°; C5-C6-C8-C9 -169°,0.028

CSc1cccc2cc(/C(=N/O)NN)c(Cl)c(N)c12:

conformer,shape,energy above the lowest (eV)
1,C1-S2-C3-C4 107°; C8-C9-C10-N11 58°; C10-N11-O12-H27 180°; C9-C10-N13-N14 22°; C10-N13-N14-H29 -83°,0.000
2,C1-S2-C3-C4 -106°; C8-C9-C10-N11 61°; C10-N11-O12-H27 -179°; C9-C10-N13-N14 22°; C10-N13-N14-H29 36°,0.009
3,C1-S2-C3-C4 108°; C8-C9-C10-N11 56°; C10-N11-O12-H27 180°; C9-C10-N13-N14 22°; C10-N13-N14-H29 105°,0.057
4,C1-S2-C3-C4 107°; C8-C9-C10-N11 59°; C10-N11-O12-H27 178°; C9-C10-N13-N14 -137°; C10-N13-N14-H29 38°; hydrogen bond N14-H···O12 2.22 Å,0.102

N#CC/C(CS)=N/O:

conformer,shape,energy above the lowest (eV)
1,C2-C3-C4-C5 60°; C3-C4-C5-S6 87°; C4-C5-S6-H13 65°; C4-N7-O8-H14 -178°,0.000
2,C2-C3-C4-C5 47°; C3-C4-C5-S6 52°; C4-C5-S6-H13 -84°; C4-N7-O8-H14 179°,0.044
3,C2-C3-C4-C5 -50°; C3-C4-C5-S6 100°; C4-C5-S6-H13 -73°; C4-N7-O8-H14 178°,0.062
4,C2-C3-C4-C5 -49°; C3-C4-C5-S6 102°; C4-C5-S6-H13 68°; C4-N7-O8-H14 -179°,0.069
5,C2-C3-C4-C5 84°; C3-C4-C5-S6 -70°; C4-C5-S6-H13 174°; C4-N7-O8-H14 -179°,0.219